Calculated electron affinities of radicals (gas phase, 298.15 K, ±0.02 eV)

| radical | anion | electron affinity (eV) |
| --- | --- | --- |
| CO[N]c1ccncn1 | CO[N-]c1ccncn1 | 2.235 |